Distorted molecules: computed positions (Å), relaxed positions (Å), forces (eV/Å, ±0.009) and work on the way back, half of force times distance (eV); atoms in the order of the SMILES, hydrogens last

N#Cc1ccc(/C=C/C=C/C=C\C=O)cc1:

27
positions, relaxed positions, forces, work
N -0.806 5.857 4.235 -0.834 5.693 4.396 1.518 -6.076 -1.776 0.334
C -0.535 4.724 3.822 -0.581 4.734 3.800 -1.507 4.984 -0.280 0.063
C -0.274 3.532 2.947 -0.265 3.546 3.062 1.355 -1.556 5.575 0.316
C 0.571 2.458 3.656 0.689 2.655 3.552 -2.709 4.302 -4.721 0.509
C 0.897 1.476 2.787 0.989 1.509 2.831 5.386 -2.740 7.726 0.373
C 0.298 1.117 1.736 0.351 1.226 1.617 -5.171 -0.253 -10.634 0.482
C 0.617 -0.018 0.841 0.707 0.003 0.905 3.142 -2.251 3.556 0.232
C 0.031 -0.541 -0.266 0.145 -0.455 -0.231 -1.330 2.361 -0.640 0.015
C 0.429 -1.847 -0.871 0.566 -1.672 -0.874 2.686 4.331 4.252 0.557
C 0.073 -2.175 -2.046 0.010 -2.138 -2.017 -6.569 2.686 -2.538 0.220
C 0.444 -3.394 -2.665 0.472 -3.358 -2.627 2.669 13.605 14.563 0.559
C 0.067 -3.903 -3.569 0.007 -3.926 -3.764 -11.501 -14.656 -24.381 2.891
C -1.188 -3.499 -4.555 -1.071 -3.402 -4.615 6.817 -5.821 0.723 0.095
O -1.719 -2.519 -4.509 -1.714 -2.392 -4.411 -5.201 8.399 1.123 0.575
C -0.611 2.064 1.076 -0.603 2.135 1.139 -1.668 -1.229 0.565 -0.033
C -0.962 3.195 1.798 -0.910 3.282 1.850 1.113 0.867 -0.916 0.043
H 1.364 2.671 4.265 1.186 2.861 4.487 0.968 1.035 2.521 0.292
H 1.713 0.785 3.313 1.729 0.818 3.211 -1.512 0.959 -1.763 0.094
H 1.577 -0.567 1.529 1.503 -0.584 1.353 -2.700 0.627 -2.622 0.325
H -0.744 0.278 -0.844 -0.660 0.091 -0.708 1.901 -2.946 1.466 0.455
H 1.371 -2.080 -0.408 1.373 -2.229 -0.409 0.194 -1.347 0.374 0.100
H -0.946 -1.378 -2.223 -0.794 -1.598 -2.496 2.838 -2.965 -0.864 0.660
H 1.162 -3.720 -2.199 1.279 -3.868 -2.113 7.664 -3.776 4.904 0.939
H 0.313 -4.963 -4.149 0.457 -4.849 -4.104 0.450 2.477 2.267 0.225
H -1.269 -4.040 -5.482 -1.280 -4.011 -5.510 0.039 -1.740 -0.465 -0.019
H -1.285 1.833 0.122 -1.105 1.953 0.200 2.044 0.393 2.158 0.292
H -1.477 3.987 1.311 -1.645 3.979 1.474 -0.917 0.329 -0.174 0.062

Sum of the work: 10.652 eV. Energy above the relaxed shape: 10.277 eV

N[C@@H](C=O)CC=O:

14
positions, relaxed positions, forces, work
N 0.760 1.146 -0.959 0.737 1.130 -0.978 -0.011 -0.996 -1.752 0.025
C -0.112 0.750 0.110 -0.141 0.764 0.120 -0.853 0.883 1.848 0.028
C -1.542 0.315 -0.269 -1.530 0.302 -0.306 0.678 0.832 -2.629 0.047
O -2.332 -0.225 0.431 -2.300 -0.256 0.435 -0.534 -0.543 1.128 0.002
C 0.534 -0.301 1.034 0.505 -0.294 1.001 -1.351 -0.119 -2.537 0.061
C 0.704 -1.579 0.254 0.723 -1.583 0.264 1.156 -1.387 0.904 0.018
O 0.351 -1.794 -0.881 0.357 -1.773 -0.873 -0.166 0.443 0.204 0.005
H 0.399 1.956 -1.454 0.416 1.969 -1.439 0.012 0.086 0.338 0.003
H 0.759 0.405 -1.700 0.763 0.386 -1.664 0.156 0.680 1.036 0.013
H -0.272 1.665 0.754 -0.302 1.656 0.730 0.072 -0.765 -0.588 0.009
H -1.836 0.568 -1.369 -1.803 0.534 -1.352 0.484 -0.153 1.226 0.021
H -0.085 -0.519 1.869 -0.128 -0.515 1.864 -0.602 -0.138 0.803 0.011
H 1.461 0.053 1.360 1.465 0.058 1.379 1.544 0.392 0.569 0.009
H 1.251 -2.410 0.830 1.239 -2.381 0.823 -0.585 0.783 -0.552 0.017

Sum of the work: 0.269 eV. Energy above the relaxed shape: 0.272 eV

COC[C@@H]1CC[C@H](N)C1=O:

23
positions, relaxed positions, forces, work
C 2.891 0.391 0.454 2.902 0.495 0.566 -0.886 10.193 4.858 0.797
O 1.526 0.392 0.293 1.517 0.440 0.306 -0.220 0.268 2.680 0.025
C 1.188 0.415 -0.975 1.256 0.340 -1.079 3.286 -1.401 -7.192 0.538
C -0.245 0.131 -1.257 -0.236 0.161 -1.271 -0.395 3.193 0.869 0.040
C -1.168 1.338 -0.564 -1.100 1.241 -0.600 9.704 -5.073 7.674 0.438
C -1.492 0.695 0.849 -1.544 0.637 0.740 -8.521 -1.008 -6.379 0.598
C -1.742 -0.963 0.472 -1.761 -0.839 0.431 3.993 8.551 -2.992 0.554
N -1.668 -1.706 1.531 -1.784 -1.699 1.595 -4.674 -2.053 1.368 0.308
C -0.593 -1.080 -0.547 -0.672 -1.139 -0.596 -1.083 -4.922 0.381 0.179
O -0.166 -2.239 -0.756 -0.197 -2.228 -0.808 -0.054 2.526 0.042 0.014
H 3.356 -0.375 0.191 3.402 -0.413 0.218 3.656 -6.739 -2.598 0.177
H 3.159 0.678 1.550 3.028 0.586 1.640 -0.910 -1.284 -1.357 0.058
H 3.408 1.386 0.063 3.360 1.359 0.075 -1.157 -1.972 -0.393 0.052
H 1.780 -0.613 -1.581 1.781 -0.525 -1.499 -1.258 2.724 1.446 0.179
H 1.667 1.391 -1.614 1.602 1.244 -1.592 -1.446 -2.239 1.756 0.231
H -0.418 0.007 -2.323 -0.421 0.080 -2.344 0.135 0.190 -0.061 0.007
H -0.539 2.169 -0.396 -0.555 2.174 -0.467 0.462 1.110 -0.332 0.011
H -1.824 1.435 -1.171 -1.974 1.451 -1.218 -8.809 1.795 -6.647 0.831
H -0.753 0.576 1.463 -0.738 0.731 1.468 4.039 0.639 3.918 0.090
H -2.580 1.119 1.096 -2.435 1.109 1.147 2.776 -0.836 0.683 0.223
H -2.562 -1.029 -0.106 -2.713 -0.951 -0.103 -3.321 -0.357 -1.728 0.234
H -1.873 -2.571 1.159 -1.807 -2.666 1.293 0.588 -3.148 0.905 0.230
H -0.949 -1.450 2.047 -0.911 -1.588 2.099 4.096 -0.158 3.101 0.169

Sum of the work: 5.981 eV. Energy above the relaxed shape: 5.967 eV